Calculated reaction energies (isolated molecules, 298.15 K, ±0.02 eV)

reaction	type	ΔH (eV)	Gibbs energy of reaction (eV)	log10 K
CC(CP(C)C)=NO + C -> CC + CP(C)CC=NO	exchange of groups with methane	0.347	0.315	-5.3
CC(CP(C)C)=NO + [H][H] -> CC(CP(C)C)NO	hydrogenation of the C=N bond	-0.443	-0.074	1.2
CC(Cc1ccccc1)=NO + [H][H] -> CC(Cc1ccccc1)NO	hydrogenation of the C=N bond	-0.547	-0.137	2.3
CC(Cc1ccccc1)=NO + ClCl -> CC(Cc1ccc(Cl)cc1)=NO + Cl	chlorination of the aromatic ring	-1.274	-1.249	21.1
CC(Cl)=NO + C -> CC + ON=CCl	exchange of groups with methane	0.385	0.352	-6.0
CC(Cl)=NO + [H][H] -> CC(Cl)NO	hydrogenation of the C=N bond	-0.671	-0.283	4.8